## Bond lengths and angles (calculated, isolated molecules, atoms numbered as in the SMILES, hydrogens last)

### C=CC/C=C/C=C\C(N)=O

| bond | length (Å) |
| --- | --- |
| C1=C2 | 1.332 |
| C2-C3 | 1.502 |
| C3-C4 | 1.498 |
| C4=C5 | 1.342 |
| C5-C6 | 1.450 |
| C6=C7 | 1.346 |
| C7-C8 | 1.482 |
| C8-N9 | 1.365 |
| C8=O10 | 1.220 |

| angle | value (degrees) |
| --- | --- |
| C1-C2-C3 | 124.2 |
| C2-C3-C4 | 111.5 |
| C3-C4-C5 | 124.3 |
| C4-C5-C6 | 121.0 |
| C5-C6-C7 | 127.7 |
| C6-C7-C8 | 125.4 |
| C7-C8-N9 | 113.7 |
| C7-C8-O10 | 125.0 |
| N9-C8-O10 | 121.3 |

### C=CCO/C=C\[Si](C)(C)C

| bond | length (Å) |
| --- | --- |
| C1=C2 | 1.330 |
| C2-C3 | 1.497 |
| C3-O4 | 1.416 |
| O4-C5 | 1.363 |
| C5=C6 | 1.336 |
| C6-Si7 | 1.863 |
| Si7-C8 | 1.869 |
| Si7-C9 | 1.867 |
| Si7-C10 | 1.869 |

| angle | value (degrees) |
| --- | --- |
| C1-C2-C3 | 124.6 |
| C2-C3-O4 | 113.4 |
| C3-O4-C5 | 115.0 |
| O4-C5-C6 | 121.4 |
| C5-C6-Si7 | 124.1 |
| C6-Si7-C8 | 110.0 |
| C6-Si7-C9 | 110.3 |
| C6-Si7-C10 | 107.8 |
| C8-Si7-C9 | 109.4 |
| C8-Si7-C10 | 109.7 |
| C9-Si7-C10 | 109.7 |

### CNCCNNc1ncn[nH]1

| bond | length (Å) |
| --- | --- |
| C1-N2 | 1.457 |
| N2-C3 | 1.458 |
| C3-C4 | 1.522 |
| C4-N5 | 1.462 |
| N5-N6 | 1.419 |
| N6-C7 | 1.377 |
| C7:N8 | 1.319 |
| N8:C9 | 1.365 |
| C9:N10 | 1.315 |
| N10:N11 | 1.365 |
| N11:C7 | 1.341 |

| angle | value (degrees) |
| --- | --- |
| C1-N2-C3 | 112.0 |
| N2-C3-C4 | 112.1 |
| C3-C4-N5 | 116.3 |
| C4-N5-N6 | 113.6 |
| N5-N6-C7 | 112.5 |
| N6-C7-N8 | 126.0 |
| N6-C7-N11 | 123.4 |
| N8-C7-N11 | 110.6 |
| C7-N8-C9 | 102.0 |
| N8-C9-N10 | 115.9 |
| C9-N10-N11 | 101.5 |
| N10-N11-C7 | 110.0 |

### FC(F)c1ccc([C@@H]2CO2)cc1

| bond | length (Å) |
| --- | --- |
| F1-C2 | 1.357 |
| C2-F3 | 1.361 |
| C2-C4 | 1.500 |
| C4:C5 | 1.394 |
| C5:C6 | 1.387 |
| C6:C7 | 1.395 |
| C7-C8 | 1.484 |
| C8-C9 | 1.467 |
| C9-O10 | 1.427 |
| C7:C11 | 1.391 |
| C11:C12 | 1.391 |
| C12:C4 | 1.389 |
| O10-C8 | 1.427 |

| angle | value (degrees) |
| --- | --- |
| F1-C2-F3 | 107.2 |
| F1-C2-C4 | 111.0 |
| F3-C2-C4 | 110.2 |
| C2-C4-C5 | 119.0 |
| C2-C4-C12 | 121.1 |
| C5-C4-C12 | 119.9 |
| C4-C5-C6 | 120.2 |
| C5-C6-C7 | 120.1 |
| C6-C7-C8 | 120.8 |
| C6-C7-C11 | 119.4 |
| C8-C7-C11 | 119.8 |
| C7-C8-C9 | 121.2 |
| C7-C8-O10 | 116.9 |
| C9-C8-O10 | 59.1 |

### C/C(N)=C/Cc1ccccc1

| bond | length (Å) |
| --- | --- |
| C1-C2 | 1.496 |
| C2-N3 | 1.396 |
| C2=C4 | 1.342 |
| C4-C5 | 1.506 |
| C5-C6 | 1.515 |
| C6:C7 | 1.394 |
| C7:C8 | 1.393 |
| C8:C9 | 1.389 |
| C9:C10 | 1.393 |
| C10:C11 | 1.389 |
| C11:C6 | 1.396 |

| angle | value (degrees) |
| --- | --- |
| C1-C2-N3 | 114.4 |
| C1-C2-C4 | 122.8 |
| N3-C2-C4 | 122.8 |
| C2-C4-C5 | 123.4 |
| C4-C5-C6 | 114.7 |
| C5-C6-C7 | 120.7 |
| C5-C6-C11 | 120.8 |
| C7-C6-C11 | 118.5 |
| C6-C7-C8 | 121.0 |
| C7-C8-C9 | 120.0 |
| C8-C9-C10 | 119.5 |
| C9-C10-C11 | 120.3 |
| C10-C11-C6 | 120.8 |

### CP(C)C/C(=N/O)S(C)(=O)=O

| bond | length (Å) |
| --- | --- |
| C1-P2 | 1.834 |
| P2-C3 | 1.833 |
| P2-C4 | 1.867 |
| C4-C5 | 1.492 |
| C5=N6 | 1.279 |
| N6-O7 | 1.393 |
| C5-S8 | 1.810 |
| S8-C9 | 1.763 |
| S8=O10 | 1.434 |
| S8=O11 | 1.431 |

| angle | value (degrees) |
| --- | --- |
| C1-P2-C3 | 99.5 |
| C1-P2-C4 | 100.4 |
| C3-P2-C4 | 102.5 |
| P2-C4-C5 | 117.2 |
| C4-C5-N6 | 118.7 |
| C4-C5-S8 | 117.5 |
| N6-C5-S8 | 123.8 |
| C5-N6-O7 | 114.0 |
| C5-S8-C9 | 104.4 |
| C5-S8-O10 | 105.7 |
| C5-S8-O11 | 109.0 |
| C9-S8-O10 | 107.3 |
| C9-S8-O11 | 109.2 |
| O10-S8-O11 | 120.1 |